**Calculated conformers (isolated molecules, atoms numbered as in the SMILES, hydrogens last, from a machine-learned potential, ±0.4 kJ/mol)**

NC[C@@H](CB(O)O)C(N)=O:

conformer,shape,ΔE (kJ/mol)
1,H11-N1-C2-C3 -69°; N1-C2-C3-C4 165°; C2-C3-C4-B5 -161°; C3-C4-B5-O6 -56°; C4-B5-O6-H18 0°; hydrogen bond O6-H···O10 1.76 Å; hydrogen bond N9-H···N1 1.97 Å,0.0
2,H11-N1-C2-C3 -59°; N1-C2-C3-C4 -59°; C2-C3-C4-B5 179°; C3-C4-B5-O6 116°; C4-B5-O6-H18 178°; hydrogen bond O7-H···O10 1.92 Å,21.5
3,H11-N1-C2-C3 176°; N1-C2-C3-C4 169°; C2-C3-C4-B5 176°; C3-C4-B5-O6 -139°; C4-B5-O6-H18 -179°; hydrogen bond N9-H···N1 2.02 Å,22.4
4,H11-N1-C2-C3 73°; N1-C2-C3-C4 51°; C2-C3-C4-B5 -68°; C3-C4-B5-O6 142°; C4-B5-O6-H18 -11°,24.5
5,H11-N1-C2-C3 -167°; N1-C2-C3-C4 64°; C2-C3-C4-B5 -162°; C3-C4-B5-O6 -168°; C4-B5-O6-H18 -178°; hydrogen bond N9-H···O7 2.20 Å,40.0

NC[C@@H](CBr)c1ccc(N)cc1:

conformer,shape,ΔE (kJ/mol)
1,H13-N1-C2-C3 -176°; N1-C2-C3-C4 178°; C2-C3-C4-Br5 -64°; C2-C3-C6-C7 116°; C8-C9-N10-H22 156°,0.0
2,H13-N1-C2-C3 -160°; N1-C2-C3-C4 -46°; C2-C3-C4-Br5 -57°; C2-C3-C6-C7 124°; C8-C9-N10-H22 -156°,1.4
3,H13-N1-C2-C3 -61°; N1-C2-C3-C4 179°; C2-C3-C4-Br5 -171°; C2-C3-C6-C7 121°; C8-C9-N10-H22 156°,1.9
4,H13-N1-C2-C3 172°; N1-C2-C3-C4 -63°; C2-C3-C4-Br5 -173°; C2-C3-C6-C7 93°; C8-C9-N10-H22 27°,2.5
5,H13-N1-C2-C3 -173°; N1-C2-C3-C4 62°; C2-C3-C4-Br5 -170°; C2-C3-C6-C7 116°; C8-C9-N10-H22 27°,3.2

NC[C@@H](CC(=O)O)Cc1ccccc1:

conformer,shape,ΔE (kJ/mol)
1,H15-N1-C2-C3 -161°; N1-C2-C3-C4 -55°; C2-C3-C4-C5 -51°; C3-C4-C5-O6 96°; C4-C5-O7-H22 177°,0.0
2,H15-N1-C2-C3 -82°; N1-C2-C3-C4 56°; C2-C3-C4-C5 58°; C3-C4-C5-O6 81°; C4-C5-O7-H22 178°,1.7
3,H15-N1-C2-C3 -84°; N1-C2-C3-C4 -64°; C2-C3-C4-C5 -71°; C3-C4-C5-O6 -7°; C4-C5-O7-H22 179°,2.1
4,H15-N1-C2-C3 -76°; N1-C2-C3-C4 -69°; C2-C3-C4-C5 85°; C3-C4-C5-O6 130°; C4-C5-O7-H22 7°; hydrogen bond O7-H···N1 1.72 Å,2.2
5,H15-N1-C2-C3 -79°; N1-C2-C3-C4 -62°; C2-C3-C4-C5 -71°; C3-C4-C5-O6 -8°; C4-C5-O7-H22 179°,2.3

NC[C@@H](CC(=O)O)c1ccc(F)cc1:

conformer,shape,ΔE (kJ/mol)
1,H15-N1-C2-C3 -171°; N1-C2-C3-C4 62°; C2-C3-C4-C5 -166°; C3-C4-C5-O6 24°; C4-C5-O7-H22 -178°,0.0
2,H15-N1-C2-C3 57°; N1-C2-C3-C4 179°; C2-C3-C4-C5 -168°; C3-C4-C5-O6 29°; C4-C5-O7-H22 -178°,0.9
3,H15-N1-C2-C3 -74°; N1-C2-C3-C4 -62°; C2-C3-C4-C5 -172°; C3-C4-C5-O6 26°; C4-C5-O7-H22 -178°,2.1
4,H15-N1-C2-C3 177°; N1-C2-C3-C4 46°; C2-C3-C4-C5 49°; C3-C4-C5-O6 107°; C4-C5-O7-H22 6°; hydrogen bond O7-H···N1 1.83 Å,2.7
5,H15-N1-C2-C3 -60°; N1-C2-C3-C4 177°; C2-C3-C4-C5 179°; C3-C4-C5-O6 -125°; C4-C5-O7-H22 -179°,3.7

NC[C@@H](CC(=O)O)c1ccco1:

conformer,shape,ΔE (kJ/mol)
1,H13-N1-C2-C3 -178°; N1-C2-C3-C4 51°; C2-C3-C4-C5 -80°; C3-C4-C5-O6 -29°; C4-C5-O7-H20 177°,0.0
2,H13-N1-C2-C3 -176°; N1-C2-C3-C4 176°; C2-C3-C4-C5 -70°; C3-C4-C5-O6 -14°; C4-C5-O7-H20 177°,0.5
3,H13-N1-C2-C3 179°; N1-C2-C3-C4 175°; C2-C3-C4-C5 -168°; C3-C4-C5-O6 23°; C4-C5-O7-H20 -178°,0.8
4,H13-N1-C2-C3 -179°; N1-C2-C3-C4 174°; C2-C3-C4-C5 -61°; C3-C4-C5-O6 116°; C4-C5-O7-H20 179°,2.6
5,H13-N1-C2-C3 63°; N1-C2-C3-C4 174°; C2-C3-C4-C5 -179°; C3-C4-C5-O6 -126°; C4-C5-O7-H20 -180°,2.7

NC[C@@H](CC(F)(F)F)[C@@H]1CO1:

conformer,shape,ΔE (kJ/mol)
1,H12-N1-C2-C3 -169°; N1-C2-C3-C4 63°; C2-C3-C4-C5 -170°; C3-C4-C5-F6 -69°; C2-C3-C9-C10 138°,0.0
2,H12-N1-C2-C3 163°; N1-C2-C3-C4 -65°; C2-C3-C4-C5 -175°; C3-C4-C5-F6 171°; C2-C3-C9-C10 131°,0.5
3,H12-N1-C2-C3 56°; N1-C2-C3-C4 162°; C2-C3-C4-C5 -177°; C3-C4-C5-F6 170°; C2-C3-C9-C10 137°; hydrogen bond N1-H···O11 2.22 Å,4.1
4,H12-N1-C2-C3 -155°; N1-C2-C3-C4 -50°; C2-C3-C4-C5 -66°; C3-C4-C5-F6 -52°; C2-C3-C9-C10 -94°,5.6
5,H12-N1-C2-C3 -62°; N1-C2-C3-C4 -63°; C2-C3-C4-C5 -171°; C3-C4-C5-F6 -67°; C2-C3-C9-C10 132°,7.0